# Calculated electron affinities of radicals (gas phase, 298.15 K, machine-learned potential, ±2 kJ/mol)

radical	anion	electron affinity (kJ/mol)
COCCC([O])CC1CC1	COCCC([O-])CC1CC1	200
NC(=O)c1cc([O])cc([N+](=O)[O-])c1	NC(=O)c1cc([O-])cc([N+](=O)[O-])c1	318
[NH]C(=O)c1cc(O)cc([N+](=O)[O-])c1	[NH-]C(=O)c1cc(O)cc([N+](=O)[O-])c1	345